Reaction thermochemistry, calculated (isolated molecules, 298.15 K, ±2 to 5 kJ/mol)

reaction	type	heat of reaction (kJ/mol)	Gibbs energy of reaction (kJ/mol)
N#CC1CC(=O)N1 + chlorine (ClCl) = N#CC1(Cl)CC(=O)N1 + hydrogen chloride (Cl)	chlorination of a saturated carbon	-110.8	-107.9
N#CC1CC(=O)N1 + water (O) = NC(=O)C1CC(=O)N1	addition of water to the C≡N bond	-91.5	-43.5
N#CC1CC(=O)N1 + methane (C) = hydrogen cyanide (C#N) + CC1CC(=O)N1	exchange of groups with methane	14.6	13.3
N#CC1CC(=O)N1 + chlorine (ClCl) = N#CC1NC(=O)C1Cl + hydrogen chloride (Cl)	chlorination of a saturated carbon	-103.2	-101.5
C=CCCC(=O)OO[N+](=O)[O-] + bromine (BrBr) = O=C(CCC(Br)CBr)OO[N+](=O)[O-]	addition of bromine to the C=C bond	-124.6	-73.0
C=CCCC(=O)OO[N+](=O)[O-] + methane (C) = 1-butene (C=CCC) + peroxyacetyl nitrate (CC(=O)OO[N+](=O)[O-])	exchange of groups with methane	11.6	-0.7
C=CCCC(=O)OO[N+](=O)[O-] + chlorine (ClCl) = C=CCC(Cl)C(=O)OO[N+](=O)[O-] + hydrogen chloride (Cl)	chlorination of a saturated carbon	-104.6	-101.9
C=CCCC(=O)OO[N+](=O)[O-] + hydrogen bromide (Br) = CC(Br)CCC(=O)OO[N+](=O)[O-]	addition of hydrogen bromide to the C=C bond	-85.4	-37.4
C=CCCC(=O)OO[N+](=O)[O-] + chlorine (ClCl) = C=CC(Cl)CC(=O)OO[N+](=O)[O-] + hydrogen chloride (Cl)	chlorination of a saturated carbon	-120.6	-117.6
C=CCCC(=O)OO[N+](=O)[O-] + hydrogen bromide (Br) = O=C(CCCCBr)OO[N+](=O)[O-]	addition of hydrogen bromide to the C=C bond	-73.2	-24.9
C=CCCC(=O)OO[N+](=O)[O-] + methane (C) = ethylene (C=C) + CCCC(=O)OO[N+](=O)[O-]	exchange of groups with methane	19.0	15.3
C=CCCC(=O)OO[N+](=O)[O-] + water (O) = CC(O)CCC(=O)OO[N+](=O)[O-]	addition of water to the C=C bond	-54.2	-4.4
C#CN(F)C(=O)O + methylamine (CN) = C#CN(F)C(=O)NC + water (O)	condensation of the acid with methylamine	-50.1	-48.5
C#CN(F)C(=O)O + hydrogen ([H][H]) = C=CN(F)C(=O)O	hydrogenation of the C#C bond to C=C	-227.8	-189.2
C#CN(F)C(=O)O + methanol (CO) = C#CN(F)C(=O)OC + water (O)	esterification with methanol	-23.5	-19.1
C#CN(F)C(=O)O + water (O) = C#CNF + O=C(O)O	hydrolysis of the C(=O)-N bond	-21.5	-24.4
O=C(CCc1ccccc1)Nc1cccc(O)c1 + nitric acid (O[N+](=O)[O-]) = O=C(CCc1ccccc1)Nc1cc(O)cc([N+](=O)[O-])c1 + water (O)	nitration of the aromatic ring with nitric acid	-129.3	-121.6
O=C(CCc1ccccc1)Nc1cccc(O)c1 + nitric acid (O[N+](=O)[O-]) = O=C(CCc1ccccc1)Nc1ccc([N+](=O)[O-])c(O)c1 + water (O)	nitration of the aromatic ring with nitric acid	-144.2	-135.0
O=C(CCc1ccccc1)Nc1cccc(O)c1 + water (O) = Nc1cccc(O)c1 + O=C(O)CCc1ccccc1	hydrolysis of the C(=O)-N bond	15.4	4.5
O=C(CCc1ccccc1)Nc1cccc(O)c1 + chlorine (ClCl) = O=C(CC(Cl)c1ccccc1)Nc1cccc(O)c1 + hydrogen chloride (Cl)	chlorination of a saturated carbon	-121.6	-118.5
O=C(CCc1ccccc1)Nc1cccc(O)c1 + chlorine (ClCl) = O=C(Nc1cccc(O)c1)C(Cl)Cc1ccccc1 + hydrogen chloride (Cl)	chlorination of a saturated carbon	-123.7	-119.3
O=C(CCc1ccccc1)Nc1cccc(O)c1 + chlorine (ClCl) = O=C(CCc1cccc(Cl)c1)Nc1cccc(O)c1 + hydrogen chloride (Cl)	chlorination of the aromatic ring	-123.5	-120.0
O=C(CCc1ccccc1)Nc1cccc(O)c1 + methane (C) = CC(=O)Nc1cccc(O)c1 + ethylbenzene (CCc1ccccc1)	exchange of groups with methane	19.3	0.9
O=C(CCc1ccccc1)Nc1cccc(O)c1 + chlorine (ClCl) = O=C(CCc1ccc(Cl)cc1)Nc1cccc(O)c1 + hydrogen chloride (Cl)	chlorination of the aromatic ring	-123.0	-119.9
Cc1ncnnc1N + chlorine (ClCl) = Cc1nc(Cl)nnc1N + hydrogen chloride (Cl)	chlorination of the aromatic ring	-118.2	-116.3
Cc1ncnnc1N + chlorine (ClCl) = Nc1nncnc1CCl + hydrogen chloride (Cl)	chlorination of a saturated carbon	-109.5	-106.5
Cc1ncnnc1N + nitric acid (O[N+](=O)[O-]) = Cc1nc([N+](=O)[O-])nnc1N + water (O)	nitration of the aromatic ring with nitric acid	-98.0	-93.2
BrCCCC1CC1 + hydrogen ([H][H]) = CCCCCCBr	opening of the three-membered ring with hydrogen	-148.9	-119.1
BrCCCC1CC1 + ammonia (N) = NCCCC1CC1 + hydrogen bromide (Br)	exchange of bromine for amino	27.7	27.1
BrCCCC1CC1 + hydrogen chloride (Cl) = ClCCCC1CC1 + hydrogen bromide (Br)	exchange of bromine for chlorine	9.3	9.1
BrCCCC1CC1 + methane (C) = methylcyclopropane (CC1CC1) + CCCBr	exchange of groups with methane	14.1	4.3
BrCCCC1CC1 + hydrogen ([H][H]) = CC(C)CCCBr	opening of the three-membered ring with hydrogen	-154.3	-121.0
BrCCCC1CC1 = allylcyclopropane (C=CCC1CC1) + hydrogen bromide (Br)	loss of hydrogen bromide	73.5	27.2
BrCCCC1CC1 + chlorine (ClCl) = ClC(CCBr)C1CC1 + hydrogen chloride (Cl)	chlorination of a saturated carbon	-134.2	-132.2
BrCCCC1CC1 + methane (C) = bromomethane (CBr) + CCCC1CC1	exchange of groups with methane	21.0	13.4
Fc1ccnc(S)n1 + nitric acid (O[N+](=O)[O-]) = O=[N+]([O-])c1cc(F)nc(S)n1 + water (O)	nitration of the aromatic ring with nitric acid	-103.9	-98.3
Fc1ccnc(S)n1 + chlorine (ClCl) = Fc1nc(S)ncc1Cl + hydrogen chloride (Cl)	chlorination of the aromatic ring	-102.9	-101.1
Fc1ccnc(S)n1 + chlorine (ClCl) = Fc1cc(Cl)nc(S)n1 + hydrogen chloride (Cl)	chlorination of the aromatic ring	-124.2	-122.0
Fc1ccnc(S)n1 + nitric acid (O[N+](=O)[O-]) = O=[N+]([O-])c1cnc(S)nc1F + water (O)	nitration of the aromatic ring with nitric acid	-84.0	-78.7
CC(=O)ONCc1ccc(C)cc1 + chlorine (ClCl) = CC(=O)ONC(Cl)c1ccc(C)cc1 + hydrogen chloride (Cl)	chlorination of a saturated carbon	-130.8	-129.0
CC(=O)ONCc1ccc(C)cc1 + nitric acid (O[N+](=O)[O-]) = CC(=O)ONCc1ccc(C)cc1[N+](=O)[O-] + water (O)	nitration of the aromatic ring with nitric acid	-119.6	-111.2
CC(=O)ONCc1ccc(C)cc1 + chlorine (ClCl) = CC(=O)ONCc1ccc(CCl)cc1 + hydrogen chloride (Cl)	chlorination of a saturated carbon	-110.2	-106.4
CC(=O)ONCc1ccc(C)cc1 + nitric acid (O[N+](=O)[O-]) = CC(=O)ONCc1ccc(C)c([N+](=O)[O-])c1 + water (O)	nitration of the aromatic ring with nitric acid	-117.9	-108.5
CC(=O)ONCc1ccc(C)cc1 + chlorine (ClCl) = CC(=O)ONCc1ccc(C)cc1Cl + hydrogen chloride (Cl)	chlorination of the aromatic ring	-127.3	-123.8
CC(=O)ONCc1ccc(C)cc1 + chlorine (ClCl) = CC(=O)ONCc1ccc(C)c(Cl)c1 + hydrogen chloride (Cl)	chlorination of the aromatic ring	-123.4	-120.3
CC(=O)ONCc1ccc(C)cc1 + methane (C) = ethane (CC) + Cc1ccc(CNOC=O)cc1	exchange of groups with methane	44.4	42.8